A distorted molecule, computed positions (Å) and forces (eV/Å, ±0.009). Atoms in the order of the SMILES, hydrogens last

# C=CCC(=O)N(C)CS(C)(=O)=O

Energy above the relaxed shape: 5.60 eV

25
positions, forces
C -2.18 -1.38 2.91 4.53 -2.16 -2.54
C -0.86 -1.70 2.27 -7.99 2.16 2.08
C 0.05 -0.55 1.96 2.14 -1.61 2.01
C 0.54 -0.67 0.57 -5.17 3.33 -1.19
O 1.48 -1.28 0.25 3.75 -2.31 -1.53
N -0.32 0.00 -0.35 3.71 -2.26 -3.16
C -1.49 0.67 -0.08 2.01 5.40 -2.18
C 0.01 -0.07 -1.89 6.46 -0.10 6.19
S 1.11 1.42 -2.33 -1.16 -12.15 -5.49
C 2.54 0.92 -1.51 2.52 7.69 2.86
O 1.12 1.06 -3.78 1.65 1.90 2.13
O 0.43 2.46 -1.87 -2.75 8.09 3.10
H -2.54 -0.44 3.21 0.32 1.56 0.42
H -2.94 -2.12 3.03 0.07 -0.77 0.00
H -0.96 -2.70 1.84 1.33 0.54 0.05
H -0.26 0.53 2.17 0.34 -1.97 0.45
H 0.95 -1.02 2.53 -0.71 2.10 -0.45
H -1.47 1.80 -0.53 0.12 -2.27 1.21
H -1.64 0.69 0.89 -0.77 0.61 4.44
H -2.31 0.28 -0.45 -3.82 -2.34 -2.24
H 0.68 -0.97 -2.01 -1.11 0.81 -0.21
H -0.82 -0.02 -2.41 -4.16 0.16 -2.79
H 2.53 1.14 -0.29 -0.36 -1.08 -3.41
H 3.29 2.00 -1.88 -1.79 -3.20 0.93
H 2.98 0.09 -1.89 0.85 -2.13 -0.68